**Computed bonds broken and formed (gas phase, 298.15 K, bond dissociation enthalpies in kcal/mol, from a machine-learned potential, ±0.5 kcal/mol)**

CS(=O)(=O)CSCO + [H][H] -> CO + CS(=O)(=O)CS
Broken: C-S in CS(=O)(=O)CSCO 77.4, H-H in [H][H] 104.1
Formed: C-H in CO 96.0, S-H in CS(=O)(=O)CS 89.1
ΔH = 181.5 - 185.1 = -3.6 kcal/mol

CCCNC(=O)C(N)[N+](=O)[O-] + ClCl -> CCCNC(=O)C(N)(Cl)[N+](=O)[O-] + Cl
Broken: C-H in CCCNC(=O)C(N)[N+](=O)[O-] 75.1, Cl-Cl in ClCl 57.8
Formed: C-Cl in CCCNC(=O)C(N)(Cl)[N+](=O)[O-] 56.8, H-Cl in Cl 103.0
ΔH = 132.9 - 159.8 = -26.9 kcal/mol